**Electron affinities of radicals, calculated (isolated molecules, 298.15 K, machine-learned potential, ±0.02 eV)**

radical	anion	electron affinity (eV)
CSC1CCCCC1[NH]	CSC1CCCCC1[NH-]	1.107
N#C[C]1CCCCC1F	N#C[C-]1CCCCC1F	1.895
CSC1CCCCC1[O]	CSC1CCCCC1[O-]	2.247
CSC1CCCCC1[S]	CSC1CCCCC1[S-]	2.293
FC1CCCCC1[S]	FC1CCCCC1[S-]	2.389